Calculated vibrations (isolated molecules, harmonic)

C[C@H](CCC(C)(C)C)C1CC1, C11H22:

Vibrational wavenumbers, cm⁻¹: 20, 54, 95, 106, 120, 195, 219, 233, 247, 275, 279, 291, 310, 336, 363, 410, 434, 453, 474, 527, 748, 772, 779, 826, 831, 901, 932, 939, 948, 951, 955, 959, 975, 1003, 1039, 1042, 1047, 1072, 1087, 1122, 1138, 1144, 1196, 1202, 1224, 1227, 1244, 1285, 1290, 1301, 1332, 1348, 1368, 1400, 1401, 1402, 1411, 1428, 1431, 1473, 1480, 1486, 1492, 1493, 1498, 1504, 1509, 1514, 1514, 1519, 1525, 2994, 3001, 3020, 3022, 3023, 3028, 3029, 3048, 3076, 3094, 3095, 3099, 3101, 3101, 3108, 3111, 3118, 3135, 3137, 3143, 3223, 3236
Zero-point energy: 193.1 kcal/mol
Entropy at 298.15 K (vibrations below 60 cm^-1 counted as 60): 477.3 J/(mol K)
Rotational constants (GHz): 2.113, 0.470, 0.432

CO[C@H]1CCc2[nH]c([P@](C)CNN)nc21, C9H17N4OP:

Vibrational wavenumbers, cm⁻¹: 30, 63, 71, 82, 117, 139, 140, 145, 166, 168, 216, 228, 233, 255, 271, 313, 329, 380, 407, 430, 461, 516, 658, 665, 715, 722, 733, 744, 757, 794, 856, 859, 879, 909, 921, 922, 948, 981, 993, 1032, 1066, 1067, 1131, 1138, 1159, 1178, 1188, 1190, 1226, 1235, 1241, 1272, 1274, 1290, 1324, 1333, 1342, 1369, 1378, 1401, 1440, 1465, 1472, 1477, 1481, 1482, 1498, 1500, 1506, 1520, 1522, 1629, 1671, 2974, 2997, 3009, 3040, 3046, 3070, 3072, 3087, 3089, 3130, 3132, 3136, 3144, 3441, 3456, 3542, 3577
Zero-point energy: 169.6 kcal/mol
Entropy at 298.15 K (vibrations below 60 cm^-1 counted as 60): 537.7 J/(mol K)
Rotational constants (GHz): 0.905, 0.310, 0.253

CO[C@H]1C[C@H](C(N)=O)CO1, C6H11NO3:

Vibrational wavenumbers, cm⁻¹: 38, 51, 117, 148, 199, 223, 292, 303, 342, 380, 461, 535, 579, 641, 730, 756, 798, 826, 869, 942, 951, 980, 1023, 1054, 1090, 1100, 1131, 1153, 1186, 1198, 1241, 1254, 1257, 1317, 1346, 1355, 1378, 1400, 1410, 1478, 1493, 1498, 1521, 1522, 1622, 1764, 3016, 3046, 3051, 3090, 3094, 3129, 3132, 3147, 3154, 3576, 3723
Zero-point energy: 111.7 kcal/mol
Entropy at 298.15 K (vibrations below 60 cm^-1 counted as 60): 412.8 J/(mol K)
Rotational constants (GHz): 3.558, 0.768, 0.734

CO[C@H]1C[C@](OC)(C(F)F)C[C@@H]2NCS[C@H]2N1, C10H18F2N2O2S:

Vibrational wavenumbers, cm⁻¹: 48, 67, 79, 89, 108, 135, 152, 160, 176, 202, 212, 223, 258, 277, 295, 302, 334, 368, 381, 392, 407, 470, 488, 522, 562, 571, 576, 618, 693, 718, 778, 809, 832, 845, 863, 889, 945, 960, 1017, 1046, 1070, 1075, 1097, 1114, 1125, 1137, 1149, 1158, 1168, 1171, 1186, 1187, 1191, 1196, 1218, 1226, 1232, 1239, 1283, 1290, 1302, 1311, 1336, 1355, 1369, 1384, 1403, 1413, 1415, 1427, 1469, 1478, 1480, 1485, 1491, 1494, 1496, 1506, 1514, 1520, 1525, 3011, 3015, 3016, 3023, 3033, 3045, 3052, 3076, 3077, 3098, 3100, 3104, 3116, 3144, 3146, 3151, 3490, 3493
Zero-point energy: 184.0 kcal/mol
Entropy at 298.15 K (vibrations below 60 cm^-1 counted as 60): 547.1 J/(mol K)
Rotational constants (GHz): 0.493, 0.355, 0.256

OB(O)n1cc(Br)cn1, C3H4BBrN2O2:

Vibrational wavenumbers, cm⁻¹: 62, 109, 121, 246, 260, 293, 370, 419, 480, 494, 605, 643, 651, 689, 835, 885, 946, 958, 969, 1012, 1101, 1182, 1231, 1314, 1376, 1430, 1448, 1500, 1583, 3260, 3285, 3902, 3909
Zero-point energy: 53.7 kcal/mol
Entropy at 298.15 K (vibrations below 60 cm^-1 counted as 60): 391.5 J/(mol K)
Rotational constants (GHz): 3.805, 0.475, 0.422

C=C[C@H](C#N)N/C=C/c1ccc(N)cc1, C12H13N3:

Vibrational wavenumbers, cm⁻¹: 32, 37, 55, 79, 116, 131, 174, 183, 213, 267, 269, 306, 348, 391, 401, 416, 431, 471, 518, 541, 594, 608, 638, 652, 661, 675, 733, 807, 824, 827, 852, 871, 906, 949, 955, 968, 969, 1000, 1018, 1032, 1056, 1093, 1130, 1146, 1199, 1202, 1254, 1292, 1305, 1319, 1322, 1344, 1356, 1359, 1372, 1456, 1469, 1508, 1558, 1626, 1656, 1674, 1695, 1708, 2285, 3038, 3154, 3165, 3167, 3167, 3180, 3182, 3184, 3187, 3250, 3562, 3582, 3664
Zero-point energy: 142.7 kcal/mol
Entropy at 298.15 K (vibrations below 60 cm^-1 counted as 60): 505.5 J/(mol K)
Rotational constants (GHz): 2.054, 0.217, 0.201